Computed conformers (gas phase, atoms numbered as in the SMILES, hydrogens last, from a machine-learned potential, ±0.1 kcal/mol)

CC[C@@](O)(C#N)CO:

| conformer | shape | energy above the lowest (kcal/mol) |
| --- | --- | --- |
| 1 | C1-C2-C3-O4 -59°; C2-C3-O4-H14 -163°; C2-C3-C7-O8 174°; C3-C7-O8-H17 76°; hydrogen bond O4-H···O8 2.23 Å | 0.00 |
| 2 | C1-C2-C3-O4 -177°; C2-C3-O4-H14 -163°; C2-C3-C7-O8 172°; C3-C7-O8-H17 78°; hydrogen bond O4-H···O8 2.21 Å | 0.62 |
| 3 | C1-C2-C3-O4 178°; C2-C3-O4-H14 48°; C2-C3-C7-O8 56°; C3-C7-O8-H17 61° | 1.72 |
| 4 | C1-C2-C3-O4 -59°; C2-C3-O4-H14 53°; C2-C3-C7-O8 61°; C3-C7-O8-H17 59° | 1.75 |
| 5 | C1-C2-C3-O4 -59°; C2-C3-O4-H14 -167°; C2-C3-C7-O8 173°; C3-C7-O8-H17 -178°; hydrogen bond O4-H···O8 2.18 Å | 1.75 |

C[C@@H]1CC[C@H](CCl)C1:

| conformer | shape | energy above the lowest (kcal/mol) |
| --- | --- | --- |
| 1 | C4-C5-C6-Cl7 -57° | 0.00 |
| 2 | C4-C5-C6-Cl7 179° | 0.10 |
| 3 | C4-C5-C6-Cl7 63° | 0.27 |

O=C(NCSc1ccccc1)c1cnsn1:

| conformer | shape | energy above the lowest (kcal/mol) |
| --- | --- | --- |
| 1 | O1-C2-N3-C4 -16°; C2-N3-C4-S5 -99°; N3-C4-S5-C6 56°; C4-S5-C6-C7 84°; O1-C2-C12-C13 1° | 0.00 |
| 2 | O1-C2-N3-C4 6°; C2-N3-C4-S5 123°; N3-C4-S5-C6 -63°; C4-S5-C6-C7 160°; O1-C2-C12-C13 -2° | 0.36 |
| 3 | O1-C2-N3-C4 12°; C2-N3-C4-S5 112°; N3-C4-S5-C6 -55°; C4-S5-C6-C7 -54°; O1-C2-C12-C13 1° | 0.44 |
| 4 | O1-C2-N3-C4 10°; C2-N3-C4-S5 89°; N3-C4-S5-C6 64°; C4-S5-C6-C7 -92°; O1-C2-C12-C13 3° | 0.93 |
| 5 | O1-C2-N3-C4 -159°; C2-N3-C4-S5 87°; N3-C4-S5-C6 -65°; C4-S5-C6-C7 -80°; O1-C2-C12-C13 22° | 2.96 |

C=C/C=C(\CO)C(=O)OC(C)=O:

| conformer | shape | energy above the lowest (kcal/mol) |
| --- | --- | --- |
| 1 | C1-C2-C3-C4 -178°; C3-C4-C5-O6 -120°; C4-C5-O6-H19 -67°; C3-C4-C7-O8 -179°; C4-C7-O9-C10 -149°; hydrogen bond O6-H···O8 2.19 Å | 0.00 |
| 2 | C1-C2-C3-C4 -178°; C3-C4-C5-O6 -112°; C4-C5-O6-H19 -70°; C3-C4-C7-O8 1°; C4-C7-O9-C10 172° | 0.84 |
| 3 | C1-C2-C3-C4 180°; C3-C4-C5-O6 108°; C4-C5-O6-H19 -43°; C3-C4-C7-O8 16°; C4-C7-O9-C10 83° | 1.52 |
| 4 | C1-C2-C3-C4 178°; C3-C4-C5-O6 105°; C4-C5-O6-H19 157°; C3-C4-C7-O8 -7°; C4-C7-O9-C10 165° | 2.43 |